**Calculated bond lengths and angles (gas phase, atoms numbered as in the SMILES, hydrogens last)**

**O=C1[C@@H](CF)CC[C@H]1Br**

bond    length (Å)
O1=C2   1.203
C2-C3   1.528
C3-C4   1.509
C4-F5   1.388
C3-C6   1.530
C6-C7   1.535
C7-C8   1.516
C8-Br9  1.957
C8-C2   1.524

angle      value (degrees)
O1-C2-C3   125.9
O1-C2-C8   125.8
C3-C2-C8   108.3
C2-C3-C4   110.9
C2-C3-C6   105.0
C4-C3-C6   116.0
C3-C4-F5   109.3
C3-C6-C7   104.2
C6-C7-C8   104.1
C7-C8-Br9  110.7
C7-C8-C2   104.1
Br9-C8-C2  105.1

**CC(=O)NCNc1cccc(C(C)=O)c1**

bond     length (Å)
C1-C2    1.506
C2=O3    1.221
C2-N4    1.362
N4-C5    1.453
C5-N6    1.440
N6-C7    1.396
C7:C8    1.397
C8:C9    1.393
C9:C10   1.384
C10:C11  1.397
C11-C12  1.497
C12-C13  1.508
C12=O14  1.214
C11:C15  1.391
C15:C7   1.399

angle        value (degrees)
C1-C2-O3     122.4
C1-C2-N4     116.3
O3-C2-N4     121.3
C2-N4-C5     119.0
N4-C5-N6     114.8
C5-N6-C7     119.6
N6-C7-C8     122.5
N6-C7-C15    119.1
C8-C7-C15    118.4
C7-C8-C9     120.4
C8-C9-C10    121.0
C9-C10-C11   119.1
C10-C11-C12  118.5
C10-C11-C15  120.0

**C#CC[C@@H](Cc1ccc(N)cc1)N=O**

bond     length (Å)
C1#C2    1.206
C2-C3    1.460
C3-C4    1.521
C4-C5    1.537
C5-C6    1.504
C6:C7    1.395
C7:C8    1.387
C8:C9    1.396
C9-N10   1.397
C9:C11   1.395
C11:C12  1.388
C4-N13   1.492
N13=O14  1.206
C12:C6   1.394

angle       value (degrees)
C1-C2-C3    178.7
C2-C3-C4    111.1
C3-C4-C5    114.7
C3-C4-N13   113.4
C5-C4-N13   106.5
C4-C5-C6    113.5
C5-C6-C7    121.1
C5-C6-C12   121.0
C7-C6-C12   117.8
C6-C7-C8    121.3
C7-C8-C9    120.5
C8-C9-N10   120.6
C8-C9-C11   118.6
N10-C9-C11  120.7

**CP(C)C(=S)CC(F)F**

bond   length (Å)
C1-P2  1.838
P2-C3  1.822
P2-C4  1.810
C4=S5  1.631
C4-C6  1.515
C6-C7  1.509
C7-F8  1.357
C7-F9  1.362

angle     value (degrees)
C1-P2-C3  101.2
C1-P2-C4  101.6
C3-P2-C4  102.9
P2-C4-S5  123.7
P2-C4-C6  115.6
S5-C4-C6  120.4
C4-C6-C7  111.4
C6-C7-F8  109.4
C6-C7-F9  110.0
F8-C7-F9  106.9

**C[Si](C)(C)[C@@H]1[C@H]2CCC[C@]23CCCS[C@H]13**

bond     length (Å)
C1-Si2   1.869
Si2-C3   1.869
Si2-C4   1.872
Si2-C5   1.881
C5-C6    1.560
C6-C7    1.527
C7-C8    1.532
C8-C9    1.531
C9-C10   1.528
C10-C11  1.514
C11-C12  1.531
C12-C13  1.537
C13-S14  1.810
S14-C15  1.811
C15-C5   1.551
C10-C6   1.562
C15-C10  1.559

angle       value (degrees)
C1-Si2-C3   110.0
C1-Si2-C4   108.4
C1-Si2-C5   112.8
C3-Si2-C4   109.7
C3-Si2-C5   110.3
C4-Si2-C5   105.3
Si2-C5-C6   115.5
Si2-C5-C15  122.9
C6-C5-C15   89.6
C5-C6-C7    115.8
C5-C6-C10   90.1
C7-C6-C10   106.2
C6-C7-C8    104.4
C7-C8-C9    103.2

**O=C(O)CCc1cccc(-c2ccc(Cl)cc2)c1**

bond      length (Å)
O1=C2     1.204
C2-O3     1.348
C2-C4     1.504
C4-C5     1.527
C5-C6     1.506
C6:C7     1.395
C7:C8     1.390
C8:C9     1.389
C9:C10    1.396
C10-C11   1.478
C11:C12   1.397
C12:C13   1.389
C13:C14   1.388
C14-Cl15  1.732
C14:C16   1.388
C16:C17   1.389
C10:C18   1.397
C18:C6    1.392
C17:C11   1.398

angle        value (degrees)
O1-C2-O3     122.4
O1-C2-C4     125.9
O3-C2-C4     111.6
C2-C4-C5     112.8
C4-C5-C6     112.0
C5-C6-C7     120.3
C5-C6-C18    120.8
C7-C6-C18    118.9
C6-C7-C8     120.4
C7-C8-C9     120.2
C8-C9-C10    120.3
C9-C10-C11   120.9
C9-C10-C18   118.8
C11-C10-C18  120.3